**Geometry, computed (isolated molecules, Å, at the energy minimum)**

25
C9H9BF3NO2
H 2.8311 -0.2451 0.9535
H -1.3643 3.8745 2.7471
H -0.7777 0.2203 1.1175
C 0.9030 -0.4683 -0.0360
F -1.6022 -3.1471 -3.3646
C 0.8352 2.4297 0.6444
N 1.9427 1.5525 0.9917
C -1.3774 -1.1974 -0.3656
C 1.9405 0.3182 0.6790
C -0.9589 -2.0315 -1.3959
H 1.2732 3.2984 0.1424
O -1.0744 3.5382 1.8960
C -0.4485 -0.4169 0.3093
O 0.8087 2.9113 3.1614
F -3.1740 -2.3581 -2.1185
C 0.3860 -2.1049 -1.7414
H -2.4222 -1.1538 -0.0959
F -2.0742 -4.0975 -1.4941
B 0.1625 2.9797 1.9676
H 1.6662 2.4886 3.0479
H 0.7049 -2.7586 -2.5397
H 0.1045 2.0009 -0.0433
H 2.3597 -1.3936 -1.3115
C -1.9554 -2.9060 -2.0980
C 1.3109 -1.3333 -1.0531
SMILES: OB(O)C/N=C\c1ccc(C(F)(F)F)cc1